Conformers, calculated (isolated molecules, atoms numbered as in the SMILES, hydrogens last, ±0.4 kJ/mol)

**CCc1c([Si](C)(C)C)ncc2c1C[C@H](N(C)C)CN2**

conformer: shape | ΔE (kJ/mol)
1: C1-C2-C3-C4 -99°; C3-C4-Si5-C6 176°; C13-C14-N15-C16 176° | 0.00
2: C1-C2-C3-C4 -99°; C3-C4-Si5-C6 -66°; C13-C14-N15-C16 -75° | 2.01
3: C1-C2-C3-C4 -99°; C3-C4-Si5-C6 -67°; C13-C14-N15-C16 -58° | 2.58
4: C1-C2-C3-C4 102°; C3-C4-Si5-C6 -57°; C13-C14-N15-C16 73° | 5.06

**C=C(/C=C\CC(C)=O)CC#N**

1: C1-C2-C3-C4 -44°; C3-C4-C5-C6 -142°; C4-C5-C6-C7 179°; C1-C2-C9-C10 0° | 0.00
2: C1-C2-C3-C4 43°; C3-C4-C5-C6 -103°; C4-C5-C6-C7 -80°; C1-C2-C9-C10 -1° | 0.50
3: C1-C2-C3-C4 54°; C3-C4-C5-C6 125°; C4-C5-C6-C7 -95°; C1-C2-C9-C10 -117° | 0.84
4: C1-C2-C3-C4 43°; C3-C4-C5-C6 -103°; C4-C5-C6-C7 -79°; C1-C2-C9-C10 -121° | 0.89
5: C1-C2-C3-C4 53°; C3-C4-C5-C6 -100°; C4-C5-C6-C7 -162°; C1-C2-C9-C10 -117° | 1.12

**CC[C@H]1N[C@H]1C1CC1**

1: C1-C2-C3-N4 -156°; N4-C5-C6-C7 -169° | 0.00
2: C1-C2-C3-N4 77°; N4-C5-C6-C7 -169° | 1.59
3: C1-C2-C3-N4 -163°; N4-C5-C6-C7 -69° | 2.68
4: C1-C2-C3-N4 76°; N4-C5-C6-C7 -72° | 3.32